A relaxed molecule, calculated positions (Å). Atoms in the order of the SMILES, hydrogens last

atom x y z
O1 -0.252 -0.469 -3.065
N2 0.371 0.265 -2.317
O3 1.082 1.196 -2.660
N4 0.308 -0.015 -0.957
C5 -0.876 -0.776 -0.562
C6 -0.723 -1.187 0.887
N7 -0.515 -0.003 1.706
C8 0.736 0.638 1.330
C9 0.642 1.123 -0.102
H10 -0.950 -1.648 -1.202
H11 -1.776 -0.165 -0.687
H12 0.111 -1.899 0.964
H13 -1.635 -1.691 1.203
H14 -0.497 -0.254 2.684
H15 1.596 -0.041 1.415
H16 0.912 1.496 1.976
H17 1.591 1.533 -0.429
H18 -0.128 1.897 -0.186

Bonds of each atom but hydrogen, with their lengths:
O1: N2 1.219
N2: O1 1.219, O3 1.221, N4 1.390
O3: N2 1.221
N4: N2 1.390, C5 1.462, C9 1.462
C5: N4 1.462, C6 1.514, H10 1.084, H11 1.095
C6: C5 1.514, N7 1.455, H12 1.099, H13 1.089
N7: C6 1.455, C8 1.455, H14 1.010
C8: N7 1.455, C9 1.515, H15 1.099, H16 1.088
C9: N4 1.462, C8 1.515, H17 1.084, H18 1.095

Double bond: O1=N2

SMILES: O=[N+]([O-])N1CCNCC1